Conformers, computed (isolated molecules, atoms numbered as in the SMILES, hydrogens last, machine-learned potential, ±0.4 kJ/mol)

**Cc1cc(O[C@H]2C[C@H]3C[C@](Cl)(N(C)C)CC[C@@H]3C[C@H]2Br)ccn1**

| conformer | shape | energy above the lowest (kJ/mol) |
| --- | --- | --- |
| 1 | C3-C4-O5-C6 -8°; C4-O5-C6-C7 164°; C9-C10-N12-C13 -176°; O5 on C6 equatorial; C9 on C8 equatorial; C16 on C17 equatorial; Br20 on C19 axial; C7 on C8 equatorial; Cl11 on C10 equatorial; N12 on C10 axial; C18 on C17 equatorial | 0.00 |
| 2 | C3-C4-O5-C6 166°; C4-O5-C6-C7 168°; C9-C10-N12-C13 53°; O5 on C6 equatorial; C9 on C8 equatorial; C16 on C17 equatorial; Br20 on C19 axial; C7 on C8 equatorial; Cl11 on C10 equatorial; N12 on C10 axial; C18 on C17 equatorial | 0.41 |
| 3 | C3-C4-O5-C6 -9°; C4-O5-C6-C7 165°; C9-C10-N12-C13 -176° | 27.04 |

**Cc1cc(O[C@H]2C[C@H]3C[C@](Cl)(N(C)C)CC[C@@H]3C[C@@H]2Br)ccn1**

| conformer | shape | energy above the lowest (kJ/mol) |
| --- | --- | --- |
| 1 | C3-C4-O5-C6 22°; C4-O5-C6-C7 120°; C9-C10-N12-C13 52°; O5 on C6 equatorial; C9 on C8 equatorial; C16 on C17 equatorial; Br20 on C19 equatorial; C7 on C8 equatorial; Cl11 on C10 equatorial; N12 on C10 axial; C18 on C17 equatorial | 0.00 |
| 2 | C3-C4-O5-C6 -7°; C4-O5-C6-C7 163°; C9-C10-N12-C13 -175° | 18.29 |
| 3 | C3-C4-O5-C6 -4°; C4-O5-C6-C7 162°; C9-C10-N12-C13 -176° | 18.94 |
| 4 | C3-C4-O5-C6 -2°; C4-O5-C6-C7 78°; C9-C10-N12-C13 -177° | 19.18 |
| 5 | C3-C4-O5-C6 0°; C4-O5-C6-C7 82°; C9-C10-N12-C13 -175° | 21.10 |

**Cc1cc(O[C@H]2C[C@H]3C[C@@](Cl)(N(C)C)CC[C@H]3C[C@@H]2Br)ccn1**

| conformer | shape | energy above the lowest (kJ/mol) |
| --- | --- | --- |
| 1 | C3-C4-O5-C6 -5°; C4-O5-C6-C7 163°; C9-C10-N12-C13 -176° | 0.00 |
| 2 | C3-C4-O5-C6 -1°; C4-O5-C6-C7 81°; C9-C10-N12-C13 -54° | 5.15 |
| 3 | C3-C4-O5-C6 2°; C4-O5-C6-C7 163°; C9-C10-N12-C13 -49° | 7.07 |
| 4 | C3-C4-O5-C6 -177°; C4-O5-C6-C7 162°; C9-C10-N12-C13 -49° | 8.17 |
| 5 | C3-C4-O5-C6 -153°; C4-O5-C6-C7 107°; C9-C10-N12-C13 -53° | 11.52 |

**CCOC(=O)N(c1c(Cl)noc1C#N)[C@](C)(F)Cl**

| conformer | shape | energy above the lowest (kJ/mol) |
| --- | --- | --- |
| 1 | C1-C2-O3-C4 -175°; C2-O3-C4-O5 -4°; O3-C4-N6-C7 -21°; C4-N6-C7-C8 -56°; C4-N6-C15-C16 -46° | 0.00 |
| 2 | C1-C2-O3-C4 -82°; C2-O3-C4-O5 -3°; O3-C4-N6-C7 -19°; C4-N6-C7-C8 -60°; C4-N6-C15-C16 -50° | 0.41 |
| 3 | C1-C2-O3-C4 -177°; C2-O3-C4-O5 -4°; O3-C4-N6-C7 -18°; C4-N6-C7-C8 121°; C4-N6-C15-C16 -52° | 1.45 |
| 4 | C1-C2-O3-C4 82°; C2-O3-C4-O5 5°; O3-C4-N6-C7 1°; C4-N6-C7-C8 -107°; C4-N6-C15-C16 -60° | 6.14 |
| 5 | C1-C2-O3-C4 177°; C2-O3-C4-O5 1°; O3-C4-N6-C7 -1°; C4-N6-C7-C8 -103°; C4-N6-C15-C16 -61° | 6.56 |

**C#CCC[C@](N)(C#N)c1ccco1**

| conformer | shape | energy above the lowest (kJ/mol) |
| --- | --- | --- |
| 1 | C2-C3-C4-C5 -68°; C3-C4-C5-N6 75°; C4-C5-N6-H19 -172°; C4-C5-C9-C10 -109° | 0.00 |
| 2 | C2-C3-C4-C5 177°; C3-C4-C5-N6 -62°; C4-C5-N6-H19 -176°; C4-C5-C9-C10 -112° | 0.54 |
| 3 | C2-C3-C4-C5 -177°; C3-C4-C5-N6 60°; C4-C5-N6-H19 -178°; C4-C5-C9-C10 120° | 1.12 |
| 4 | C2-C3-C4-C5 73°; C3-C4-C5-N6 176°; C4-C5-N6-H19 178°; C4-C5-C9-C10 124° | 1.63 |
| 5 | C2-C3-C4-C5 179°; C3-C4-C5-N6 60°; C4-C5-N6-H19 170°; C4-C5-C9-C10 7° | 3.42 |

**C#C/N=C/C=C/OC(C)=O**

| conformer | shape | energy above the lowest (kJ/mol) |
| --- | --- | --- |
| 1 | N3-C4-C5-C6 -180°; C5-C6-O7-C8 -180°; C6-O7-C8-C9 -180° | 0.00 |
| 2 | N3-C4-C5-C6 4°; C5-C6-O7-C8 -178°; C6-O7-C8-C9 -179° | 11.46 |
| 3 | N3-C4-C5-C6 180°; C5-C6-O7-C8 -3°; C6-O7-C8-C9 180° | 14.82 |
| 4 | N3-C4-C5-C6 -1°; C5-C6-O7-C8 -1°; C6-O7-C8-C9 -180° | 22.16 |
| 5 | N3-C4-C5-C6 -180°; C5-C6-O7-C8 179°; C6-O7-C8-C9 -1° | 29.75 |

17
C#C/N=C/C=C/OC(C)=O conformer 1, 0.00 kJ/mol
C -3.033 -0.255 4.454
C -2.477 0.176 3.471
N -1.906 0.755 2.403
C -1.157 0.032 1.645
C -0.520 0.604 0.485
C 0.254 -0.159 -0.293
O 0.858 0.384 -1.392
C 1.636 -0.456 -2.152
C 2.219 0.295 -3.304
O 1.795 -1.613 -1.893
H -3.517 -0.642 5.314
H -0.985 -1.025 1.855
H -0.683 1.650 0.269
H 0.450 -1.208 -0.124
H 2.832 -0.374 -3.895
H 2.815 1.126 -2.932
H 1.417 0.710 -3.911

17
C#C/N=C/C=C/OC(C)=O conformer 2, 11.46 kJ/mol
C 2.329 2.204 -3.962
C 1.754 1.634 -3.065
N 1.183 1.060 -1.996
C 0.253 0.191 -2.186
C -0.421 -0.468 -1.080
C -0.163 -0.154 0.193
O -0.822 -0.816 1.191
C -0.557 -0.420 2.481
C -1.334 -1.264 3.439
O 0.192 0.471 2.754
H 2.830 2.698 -4.756
H -0.061 -0.081 -3.193
H -1.154 -1.227 -1.310
H 0.544 0.601 0.503
H -2.394 -1.210 3.200
H -1.025 -2.303 3.338
H -1.154 -0.917 4.449

17
C#C/N=C/C=C/OC(C)=O conformer 3, 14.82 kJ/mol
C -1.167 2.880 -4.282
C -0.973 2.009 -3.468
N -0.789 0.966 -2.642
C -0.371 1.201 -1.447
C -0.156 0.115 -0.519
C 0.287 0.430 0.707
O 0.585 -0.372 1.774
C 0.397 -1.730 1.757
C 0.826 -2.303 3.071
O -0.044 -2.338 0.827
H -1.337 3.651 -4.991
H -0.171 2.219 -1.107
H -0.356 -0.890 -0.844
H 0.474 1.459 0.983
H 1.873 -2.070 3.249
H 0.246 -1.852 3.874
H 0.676 -3.376 3.058

17
C#C/N=C/C=C/OC(C)=O conformer 4, 22.16 kJ/mol
C 1.335 -2.414 4.362
C 1.076 -1.869 3.315
N 0.889 -1.306 2.112
C -0.180 -0.619 1.912
C -0.470 0.027 0.637
C 0.408 -0.074 -0.370
O 0.348 0.442 -1.636
C -0.707 1.182 -2.094
C -0.450 1.585 -3.512
O -1.677 1.453 -1.446
H 1.550 -2.889 5.285
H -0.919 -0.494 2.703
H -1.391 0.573 0.545
H 1.326 -0.628 -0.246
H 0.474 2.156 -3.569
H -0.328 0.697 -4.128
H -1.283 2.179 -3.870